Bond dissociation enthalpies, computed (isolated molecules, 298.15 K, some bonds left out, from a machine-learned potential, ±2 kJ/mol)

**c1cc(C2CC2)c2[nH]ccc2c1**

| bond | radicals formed | bond dissociation enthalpy (kJ/mol) |
| --- | --- | --- |
| C-H | [c]1c[nH]c2c(C3CC3)cccc12 + hydrogen atom, [H] | 501 |
| C-H | [c]1cc2cccc(C3CC3)c2[nH]1 + hydrogen atom, [H] | 498 |
| C-C | [c]1cccc2cc[nH]c12 + [CH]1CC1 | 476 |
| C-H | [c]1ccc2cc[nH]c2c1C1CC1 + hydrogen atom, [H] | 474 |
| C-H | [c]1ccc(C2CC2)c2[nH]ccc12 + hydrogen atom, [H] | 473 |
| C-H | [c]1cc(C2CC2)c2[nH]ccc2c1 + hydrogen atom, [H] | 472 |
| C-H | [CH]1CC1c1cccc2cc[nH]c12 + hydrogen atom, [H] | 455 |
| C-H | c1cc([C]2CC2)c2[nH]ccc2c1 + hydrogen atom, [H] | 402 |
| N-H | C1=Cc2cccc(C3CC3)c2[N]1 + hydrogen atom, [H] | 382 |

**C=CC1CCC(C(N)=O)C(c2ccccc2)C1**

| bond | radicals formed | bond dissociation enthalpy (kJ/mol) |
| --- | --- | --- |
| C-H | C=CC1CCC(C(N)=O)C(c2[c]cccc2)C1 + hydrogen atom, [H] | 474 |
| C-H | C=CC1CCC(C(N)=O)C(c2cc[c]cc2)C1 + hydrogen atom, [H] | 472 |
| C-H | C=CC1CCC(C(N)=O)C(c2c[c]ccc2)C1 + hydrogen atom, [H] | 471 |
| N-H | C=CC1CCC(C([NH])=O)C(c2ccccc2)C1 + hydrogen atom, [H] | 470 |
| C-H | [CH]=CC1CCC(C(N)=O)C(c2ccccc2)C1 + hydrogen atom, [H] | 466 |
| C-H | C=[C]C1CCC(C(N)=O)C(c2ccccc2)C1 + hydrogen atom, [H] | 451 |
| C-C | C=CC1C[CH]C(C(N)=O)CC1 + phenyl radical, [c]1ccccc1 | 435 |
| C-C | vinyl radical, [CH]=C + NC(=O)C1CC[CH]CC1c1ccccc1 | 419 |
| C-H | C=CC1C[CH]C(C(N)=O)C(c2ccccc2)C1 + hydrogen atom, [H] | 418 |
| C-N | C=CC1CCC([C]=O)C(c2ccccc2)C1 + amino radical, [NH2] | 418 |
| C-H | C=CC1[CH]CC(C(N)=O)C(c2ccccc2)C1 + hydrogen atom, [H] | 416 |
| C-H | C=CC1[CH]C(c2ccccc2)C(C(N)=O)CC1 + hydrogen atom, [H] | 415 |
| C-H | C=CC1CCC(C(N)=O)[C](c2ccccc2)C1 + hydrogen atom, [H] | 385 |
| C-C | C=CC1CC[CH]C(c2ccccc2)C1 + N[C]=O | 366 |
| C-H | C=C[C]1CCC(C(N)=O)C(c2ccccc2)C1 + hydrogen atom, [H] | 351 |